**Reaction thermochemistry (calculated, isolated molecules, 298.15 K, ±4 kJ/mol)**

reaction: type, heat of reaction (kJ/mol), Gibbs energy of reaction (kJ/mol)
COC(=O)c1cccc(C(=O)NCC(C)C)c1 + O[N+](=O)[O-] (nitric acid) = COC(=O)c1cc(C(=O)NCC(C)C)cc([N+](=O)[O-])c1 + O (water): nitration of the aromatic ring with nitric acid, -119, -111
COC(=O)c1cccc(C(=O)NCC2CC2)c1 + ClCl (chlorine) = COC(=O)c1cccc(C(=O)NCC2CC2)c1Cl + Cl (hydrogen chloride): chlorination of the aromatic ring, -88, -85
COC(=O)c1cccc(C(=O)NCCN)c1 + C (methane) = COC(=O)c1cccc(C)c1 + NCCNC=O: exchange of groups with methane, 35, 22
COC(=O)c1cccc(C(=O)NCN(C)C)c1 + ClCl (chlorine) = CN(C)CNC(=O)c1cccc(C(=O)OCCl)c1 + Cl (hydrogen chloride): chlorination of a saturated carbon, -112, -109
COC(=O)c1cccc(C(=O)NCNC(C)=O)c1 + C (methane) = CC (ethane) + COC(=O)c1cccc(C(=O)NCNC=O)c1: exchange of groups with methane, 39, 37
COC(=O)c1cccc(C(=O)NCS(C)(=O)=O)c1 + O (water) = COC(=O)c1cccc(C(=O)O)c1 + CS(=O)(=O)CN: hydrolysis of the C(=O)-N bond, 21, 11
COC(=O)c1cccc(C(=O)NCS)c1 + C (methane) = COC=O (methyl formate) + Cc1cccc(C(=O)NCS)c1: exchange of groups with methane, 41, 28
COC(=O)c1cccc(C(=O)NCSC)c1 + ClCl (chlorine) = COC(=O)c1cccc(C(=O)NCSCCl)c1 + Cl (hydrogen chloride): chlorination of a saturated carbon, -108, -104